**Calculated enthalpies of isomers (gas phase, 298.15 K)**

C6H12O4 (±0.2 kcal/mol):

isomer,enthalpy above the lowest of these (kcal/mol)
O=C[C@H](O)[C@@H](O)CCCO,0.0
O=C[C@H](O)[C@H](O)CCCO,0.8

C10H19N5 (±0.7 kcal/mol):

isomer,enthalpy above the lowest of these (kcal/mol)
CC(C)(C)NNCCc1nccc(N)n1,0.0
CN[C@H]1CCN([C@H](C)c2ccn[nH]2)CN1,14.1
CCC1(N(C)c2nnn[nH]2)CCCCC1,20.6
CN(C)[C@H](NC1CCCC1)c1c[nH]nn1,27.0